Reaction energies (computed, gas phase, 298.15 K, ±2 to 5 kJ/mol)

reaction	reaction enthalpy (kJ/mol)
COc1ncc(Cl)nn1 + ClCl (chlorine) -> COc1nnc(Cl)c(Cl)n1 + Cl (hydrogen chloride)	-119.6
COc1ncc(Cl)nn1 + ClCl (chlorine) -> ClCOc1ncc(Cl)nn1 + Cl (hydrogen chloride)	-116.1
COc1ncc(F)nn1 + ClCl (chlorine) -> Fc1cnc(OCCl)nn1 + Cl (hydrogen chloride)	-116.4
COc1ncc(F)nn1 + ClCl (chlorine) -> COc1nnc(F)c(Cl)n1 + Cl (hydrogen chloride)	-118.9
COc1ncc(NS(=O)(=O)c2ccnnc2C(C)(C)C#N)nn1 + C (methane) -> CC (ethane) + COc1ncc(NS(=O)(=O)c2ccnnc2C(C)C#N)nn1	22.9
COc1ncc(Oc2cc(N(C)C)cc(Cl)c2C)[nH]1 + O[N+](=O)[O-] (nitric acid) -> COc1nc([N+](=O)[O-])c(Oc2cc(N(C)C)cc(Cl)c2C)[nH]1 + O (water)	-116.2
COc1ncc(Oc2cc(N(C)C)cc(Cl)c2C)[nH]1 + ClCl (chlorine) -> COc1nc(Cl)c(Oc2cc(N(C)C)cc(Cl)c2C)[nH]1 + Cl (hydrogen chloride)	-115.1
COc1ncc(S)c2c(NN)cnc(N(C)C)c12 + O[N+](=O)[O-] (nitric acid) -> COc1ncc(S)c2c(NN)c([N+](=O)[O-])nc(N(C)C)c12 + O (water)	-114.3
COc1ncc(S)c2c(NN)cnc(N(C)C)c12 + ClCl (chlorine) -> COc1nc(Cl)c(S)c2c(NN)cnc(N(C)C)c12 + Cl (hydrogen chloride)	-130.3
COc1ncccc1C(=O)N[Si](C)(C)C + O (water) -> COc1ncccc1C(=O)O + C[Si](C)(C)N	34.5
COc1ncccc1C(=O)N[Si](C)(C)C + ClCl (chlorine) -> COc1nc(Cl)ccc1C(=O)N[Si](C)(C)C + Cl (hydrogen chloride)	-128.3
COc1ncn[nH]1 + ClCl (chlorine) -> ClCOc1ncn[nH]1 + Cl (hydrogen chloride)	-117.7
COc1ncn[nH]1 + ClCl (chlorine) -> COc1nc(Cl)n[nH]1 + Cl (hydrogen chloride)	-113.0
COc1ncncc1C(=O)Nc1ccccc1C(F)(F)F + O[N+](=O)[O-] (nitric acid) -> COc1ncncc1C(=O)Nc1cc([N+](=O)[O-])ccc1C(F)(F)F + O (water)	-117.8
COc1ncncc1C(=O)Nc1ccccc1C(F)(F)F + ClCl (chlorine) -> COc1ncncc1C(=O)Nc1cccc(Cl)c1C(F)(F)F + Cl (hydrogen chloride)	-88.8
COc1ncncc1NC(=O)c1cc(C(N)=O)ncc1C(C)=O + NO (hydroxylamine) -> COc1ncncc1NC(=O)c1cc(C(N)=O)ncc1C(C)=NO + O (water)	-53.6
COc1ncncc1NC(=O)c1cc(C(N)=O)ncc1C(C)=O + ClCl (chlorine) -> COc1ncncc1NC(=O)c1c(C(C)=O)cnc(C(N)=O)c1Cl + Cl (hydrogen chloride)	-85.4
COc1ncncn1 + ClCl (chlorine) -> ClCOc1ncncn1 + Cl (hydrogen chloride)	-117.2
COc1ncncn1 + O[N+](=O)[O-] (nitric acid) -> COc1ncnc([N+](=O)[O-])n1 + O (water)	-96.9
COc1ncnnc1N(CC(C)(C)CC(C)(C)C)C(=O)[N+](=O)[O-] + ClCl (chlorine) -> COc1ncnnc1N(C(=O)[N+](=O)[O-])C(Cl)C(C)(C)CC(C)(C)C + Cl (hydrogen chloride)	-98.5
COc1ncnnc1N(CC(C)(C)CC(C)(C)C)C(=O)[N+](=O)[O-] + ClCl (chlorine) -> COc1nc(Cl)nnc1N(CC(C)(C)CC(C)(C)C)C(=O)[N+](=O)[O-] + Cl (hydrogen chloride)	-118.8
COc1ncno1 + ClCl (chlorine) -> ClCOc1ncno1 + Cl (hydrogen chloride)	-113.0
COc1ncno1 + O[N+](=O)[O-] (nitric acid) -> COc1nc([N+](=O)[O-])no1 + O (water)	-76.8